Calculated geometry (gas phase, Å, at the energy minimum):

C#C[C@H]1OCCCN1/C=N\[C@@H]1CCC[C@H]2CO[C@H](C(N)=O)C[C@H]21, C17H25N3O3:

48
C#C[C@H]1OCCCN1/C=N\[C@@H]1CCC[C@H]2CO[C@H](C(N)=O)C[C@H]21
C 2.5521 -0.6014 -4.9844
C 2.1977 -1.1923 -3.9979
C 1.7401 -1.9287 -2.8178
O 2.8637 -2.5913 -2.2560
C 2.6252 -3.0077 -0.9045
C 1.1472 -3.2118 -0.6368
C 0.4396 -1.8642 -0.7869
N 1.0489 -1.0771 -1.8748
C 1.7044 0.1161 -1.5443
N 1.2723 1.1088 -0.8785
C -0.1228 1.2488 -0.4809
C -0.7504 2.2542 -1.4467
C -2.1659 2.6243 -1.0289
C -2.1608 3.2353 0.3686
C -1.5279 2.3120 1.4089
C -2.4794 1.1866 1.7955
O -1.9055 0.3128 2.7612
C -0.7508 -0.3045 2.2197
C -0.2446 -1.3946 3.1410
N -0.8049 -1.4254 4.3648
O 0.6292 -2.1582 2.7624
C 0.3352 0.7317 1.9572
C -0.1552 1.7810 0.9593
H 2.8727 -0.0756 -5.8493
H 1.0096 -2.6732 -3.1478
H 3.1961 -3.9222 -0.7630
H 3.0175 -2.2472 -0.2224
H 1.0012 -3.5734 0.3806
H 0.7456 -3.9595 -1.3216
H 0.5867 -1.3148 0.1371
H -0.6334 -1.9890 -0.9509
H 2.7127 0.1907 -1.9453
H -0.6961 0.3184 -0.5574
H -0.7318 1.8323 -2.4527
H -0.1197 3.1470 -1.4596
H -2.5916 3.3330 -1.7403
H -2.8040 1.7367 -1.0560
H -1.5882 4.1659 0.3354
H -3.1746 3.5012 0.6784
H -1.3576 2.8854 2.3256
H -2.7779 0.5975 0.9201
H -3.3793 1.5953 2.2525
H -1.0322 -0.8088 1.2892
H -1.5744 -0.8150 4.5693
H -0.5315 -2.1478 5.0043
H 0.5748 1.2047 2.9128
H 1.2400 0.2453 1.5939
H 0.5480 2.6188 0.9668

Rotational constants (GHz): 0.362, 0.199, 0.139

O=[N+]([O-])[C@H]1CCOC1, C4H7NO3:

15
O=[N+]([O-])[C@H]1CCOC1
O 2.8664 0.3653 -0.2651
N 1.6929 0.3811 -0.6020
O 1.2894 0.5179 -1.7470
C 0.6712 0.1625 0.4702
C -0.5807 1.0115 0.2475
C -1.5886 -0.0051 -0.2756
O -1.2549 -1.2001 0.4170
C 0.1522 -1.2915 0.3700
H 1.1904 0.3683 1.3981
H -0.9105 1.4057 1.2063
H -0.3995 1.8352 -0.4371
H -2.6215 0.2365 -0.0454
H -1.4719 -0.1438 -1.3536
H 0.4806 -1.7289 -0.5777
H 0.4843 -1.9148 1.1943

Rotational constants (GHz): 4.368, 1.567, 1.425

C=C[C@H](O/C=C\C(N)=O)C(=C)C, C9H13NO2:

25
C=C[C@H](O/C=C\C(N)=O)C(=C)C
C -1.7644 -0.6696 2.1509
C -1.6131 -1.3224 1.0019
C -0.4157 -1.2355 0.1045
O 0.4735 -0.2492 0.6388
C 1.7088 -0.2406 0.0764
C 2.5481 0.7972 0.1516
C 2.3195 2.1247 0.7689
N 1.0824 2.3726 1.2731
O 3.2127 2.9558 0.7966
C -0.8013 -0.8866 -1.3136
C -0.6562 -1.7894 -2.2842
C -1.3434 0.4915 -1.5353
H -0.9974 -0.0134 2.5345
H -2.6620 -0.7940 2.7380
H -2.3904 -1.9853 0.6408
H 0.0990 -2.2030 0.1020
H 1.9942 -1.1564 -0.4286
H 3.5282 0.6768 -0.2823
H 0.3758 1.6617 1.2877
H 0.9354 3.2597 1.7171
H -0.2429 -2.7688 -2.0831
H -0.9513 -1.5727 -3.3014
H -0.5897 1.2431 -1.2963
H -2.2010 0.6784 -0.8878
H -1.6488 0.6253 -2.5702

Rotational constants (GHz): 1.428, 0.560, 0.485

CS[C@H](Br)CC[SiH3], C4H11BrSSi:

18
CS[C@H](Br)CC[SiH3]
C 0.1439 0.0685 3.4481
S 0.1369 0.7706 1.7934
C -0.2490 -0.6993 0.8601
Br 1.2160 -2.0306 0.9099
C -0.5909 -0.3666 -0.5849
C 0.4897 0.4023 -1.3415
Si 0.0237 0.7200 -3.1248
H -0.8294 -0.3484 3.6969
H 0.3730 0.8802 4.1334
H 0.9124 -0.6971 3.5230
H -1.0687 -1.2282 1.3393
H -0.8144 -1.3058 -1.0936
H -1.5159 0.2165 -0.5609
H 0.6823 1.3621 -0.8563
H 1.4287 -0.1552 -1.3127
H 1.0817 1.4841 -3.8137
H -1.2373 1.4890 -3.1856
H -0.1826 -0.5622 -3.8302

Rotational constants (GHz): 1.516, 0.649, 0.484

CCOC1(C=O)CCCCC1, C9H16O2:

27
CCOC1(C=O)CCCCC1
C -0.6961 -0.5548 -3.1998
C 0.0638 -0.8491 -1.9297
O -0.6699 -0.2884 -0.8518
C -0.2306 -0.6795 0.4446
C -0.5618 -2.1512 0.6263
O 0.0758 -2.9258 1.2950
C 1.2425 -0.3861 0.7040
C 1.5297 1.1071 0.5997
C 0.6528 1.8995 1.5643
C -0.8246 1.6035 1.3309
C -1.1055 0.1069 1.4241
H -0.1523 -0.9365 -4.0625
H -1.6802 -1.0182 -3.1723
H -0.8246 0.5195 -3.3174
H 0.1819 -1.9303 -1.7905
H 1.0651 -0.4121 -1.9740
H -1.4883 -2.4631 0.1058
H 1.8689 -0.9622 0.0224
H 1.4737 -0.7483 1.7073
H 1.3357 1.4449 -0.4217
H 2.5845 1.2933 0.8044
H 0.8433 2.9681 1.4564
H 0.9178 1.6304 2.5914
H -1.1173 1.9573 0.3412
H -1.4392 2.1327 2.0601
H -2.1546 -0.1044 1.2088
H -0.8903 -0.2531 2.4332

Rotational constants (GHz): 1.279, 0.950, 0.722

C#CCOc1cc(C(=O)OC)c(C(C)(C)C=O)c([C@H](N)O)c1, C16H19NO5:

41
C#CCOc1cc(C(=O)OC)c(C(C)(C)C=O)c([C@H](N)O)c1
C 3.5118 -0.6814 3.8907
C 3.0054 0.3895 3.6743
C 2.3822 1.6871 3.4074
O 2.2660 1.9744 2.0246
C 1.3482 1.2633 1.3108
C 1.2353 1.6048 -0.0315
C 0.3379 0.9349 -0.8499
C 0.1542 1.5527 -2.1960
O -0.8978 1.9696 -2.6150
O 1.3102 1.6645 -2.8642
C 1.2023 2.3416 -4.1225
C -0.4516 -0.1317 -0.3742
C -1.3111 -1.0071 -1.2811
C -2.7926 -0.6298 -1.1895
C -0.9012 -1.0274 -2.7730
C -1.1159 -2.4852 -0.9618
O -0.1363 -2.9900 -0.4694
C -0.3762 -0.3997 0.9980
C -1.2509 -1.4147 1.7157
N -2.0985 -0.7421 2.6585
O -0.4535 -2.3903 2.3754
C 0.5287 0.2744 1.8243
H 3.9557 -1.6284 4.0742
H 1.4034 1.7398 3.8899
H 3.0025 2.4839 3.8094
H 1.8417 2.4076 -0.4247
H 0.5153 1.8118 -4.7775
H 2.2037 2.3436 -4.5365
H 0.8417 3.3561 -3.9749
H -2.9247 0.3675 -1.6060
H -3.1472 -0.6166 -0.1600
H -3.4030 -1.3279 -1.7666
H -1.3222 -1.9163 -3.2490
H 0.1818 -1.0734 -2.8840
H -1.2954 -0.1650 -3.2989
H -1.9490 -3.1194 -1.3242
H -1.9213 -1.9205 1.0231
H -1.5464 -0.1997 3.3094
H -2.6110 -1.4309 3.1945
H 0.0705 -2.8297 1.6951
H 0.6073 -0.0399 2.8550

Rotational constants (GHz): 0.349, 0.239, 0.167